Computed conformers (isolated molecules, atoms numbered as in the SMILES, hydrogens last, ±0.4 kJ/mol)

**CC(C)c1ccc(/N=N/[C@H]2CC[C@@H]3OCCC[C@H]3C2)cc1**

| conformer | shape | ΔE (kJ/mol) |
| --- | --- | --- |
| 1 | C1-C2-C4-C5 -61°; C6-C7-N8-N9 3°; N8-N9-C10-C11 121°; N9 on C10 equatorial; O14 on C13 equatorial; C17 on C18 equatorial; C12 on C13 equatorial; C19 on C18 equatorial | 0.00 |
| 2 | C1-C2-C4-C5 -117°; C6-C7-N8-N9 6°; N8-N9-C10-C11 125°; N9 on C10 equatorial; O14 on C13 equatorial; C17 on C18 equatorial; C12 on C13 equatorial; C19 on C18 equatorial | 0.38 |
| 3 | C1-C2-C4-C5 59°; C6-C7-N8-N9 172°; N8-N9-C10-C11 115°; N9 on C10 equatorial; O14 on C13 equatorial; C17 on C18 equatorial; C12 on C13 equatorial; C19 on C18 equatorial | 0.54 |

**CC(C)c1ccc(/N=N/[C@H]2CC[C@@H]3OCCC[C@@H]3C2)cc1**

| conformer | shape | ΔE (kJ/mol) |
| --- | --- | --- |
| 1 | C1-C2-C4-C5 -118°; C6-C7-N8-N9 174°; N8-N9-C10-C11 -9°; N9 on C10 equatorial; O14 on C13 equatorial; C17 on C18 axial; C12 on C13 axial; C19 on C18 equatorial | 0.00 |
| 2 | C1-C2-C4-C5 -119°; C6-C7-N8-N9 180°; N8-N9-C10-C11 -56°; N9 on C10 equatorial; O14 on C13 equatorial; C17 on C18 axial; C12 on C13 axial; C19 on C18 equatorial | 2.31 |
| 3 | C1-C2-C4-C5 -58°; C6-C7-N8-N9 5°; N8-N9-C10-C11 125° | 11.89 |
| 4 | C1-C2-C4-C5 60°; C6-C7-N8-N9 -175°; N8-N9-C10-C11 125° | 12.08 |
| 5 | C1-C2-C4-C5 123°; C6-C7-N8-N9 -171°; N8-N9-C10-C11 128° | 12.08 |

**CC(C)c1ccc(/N=N/c2cccnc2)cc1**

| conformer | shape | ΔE (kJ/mol) |
| --- | --- | --- |
| 1 | C1-C2-C4-C5 -61°; C6-C7-N8-N9 1°; N8-N9-C10-C11 0° | 0.00 |
| 2 | C1-C2-C4-C5 -62°; C6-C7-N8-N9 2°; N8-N9-C10-C11 -169° | 3.13 |

**CC(C)c1ccc(NC(=O)[C@H]2[C@H](CO)CC[C@H]2S)c2ccccc12**

| conformer | shape | ΔE (kJ/mol) |
| --- | --- | --- |
| 1 | C1-C2-C4-C5 -23°; C6-C7-N8-C9 36°; C7-N8-C9-O10 -6°; N8-C9-C11-C12 148°; C11-C12-C13-O14 -56° | 0.00 |
| 2 | C1-C2-C4-C5 114°; C6-C7-N8-C9 -39°; C7-N8-C9-O10 2°; N8-C9-C11-C12 81°; C11-C12-C13-O14 62°; hydrogen bond N8-H···O14 2.28 Å | 3.15 |
| 3 | C1-C2-C4-C5 101°; C6-C7-N8-C9 -31°; C7-N8-C9-O10 0°; N8-C9-C11-C12 -2°; C11-C12-C13-O14 -60° | 10.09 |
| 4 | C1-C2-C4-C5 22°; C6-C7-N8-C9 22°; C7-N8-C9-O10 -2°; N8-C9-C11-C12 175°; C11-C12-C13-O14 -60° | 11.16 |
| 5 | C1-C2-C4-C5 23°; C6-C7-N8-C9 -25°; C7-N8-C9-O10 3°; N8-C9-C11-C12 -45°; C11-C12-C13-O14 180° | 11.90 |